Bond dissociation enthalpy by substituent (calculated, gas phase, 298.15 K, ±0.02 eV)

substituent	molecule	product	bond dissociation enthalpy (eV)
chloro	O=C(NCBr)OCCl	[O]C(=O)NCBr + [CH2]Cl	3.762
cyclopropyl	O=C(NCBr)OCC1CC1	[O]C(=O)NCBr + [CH2]C1CC1	3.830
ethyl	CCCOC(=O)NCBr	[CH2]CC + [O]C(=O)NCBr	3.955
methyl	CCOC(=O)NCBr	[CH2]C + [O]C(=O)NCBr	3.972
tert-butyl	CC(C)(C)COC(=O)NCBr	[CH2]C(C)(C)C + [O]C(=O)NCBr	4.015

substituent	molecule	product	bond dissociation enthalpy (eV)
methylsulfonyl	CS(=O)(=O)CBc1cccs1	CS(=O)(=O)C[B]c1cccs1 + [H]	4.509
phenyl	B(Cc1ccccc1)c1cccs1	[B](Cc1ccccc1)c1cccs1 + [H]	4.514
4-chlorophenyl	Clc1ccc(CBc2cccs2)cc1	Clc1ccc(C[B]c2cccs2)cc1 + [H]	4.517
benzyl	B(CCc1ccccc1)c1cccs1	[B](CCc1ccccc1)c1cccs1 + [H]	4.519
difluoromethyl	FC(F)CBc1cccs1	FC(F)C[B]c1cccs1 + [H]	4.545

substituent	molecule	product	bond dissociation enthalpy (eV)
formyl	O=CCCc1ccncc1	O=CC[CH]c1ccncc1 + [H]	3.850
aminomethyl	NCCCc1ccncc1	NCC[CH]c1ccncc1 + [H]	3.855
chloro	ClCCc1ccncc1	ClC[CH]c1ccncc1 + [H]	3.867
4-methoxyphenyl	COc1ccc(CCc2ccncc2)cc1	COc1ccc(C[CH]c2ccncc2)cc1 + [H]	3.892
amino	NCCc1ccncc1	NC[CH]c1ccncc1 + [H]	3.897